Enthalpies of homolysis of CC(=O)C1CC(C(C)(C)C)OC1=O (computed, isolated molecules, 298.15 K, from a machine-learned potential, ±0.6 kcal/mol)

bond: radicals formed | enthalpy of homolysis (kcal/mol)
C-C: acetyl radical, C[C]=O + CC(C)(C)C1C[CH]C(=O)O1 | 78.7
C-C: CC(=O)C1C[CH]OC1=O + tert-butyl radical, C[C](C)C | 87.8
C-C: C[C](C)C1CC(C(C)=O)C(=O)O1 + methyl radical, [CH3] | 87.9
C-C: methyl radical, [CH3] + CC(C)(C)C1CC([C]=O)C(=O)O1 | 88.4
C-H: CC(=O)[C]1CC(C(C)(C)C)OC1=O + hydrogen atom, [H] | 89.4
C-H: [CH2]C(=O)C1CC(C(C)(C)C)OC1=O + hydrogen atom, [H] | 96.3
C-H: CC(=O)C1C[C](C(C)(C)C)OC1=O + hydrogen atom, [H] | 96.7
C-H: CC(=O)C1[CH]C(C(C)(C)C)OC1=O + hydrogen atom, [H] | 99.6
C-H: [CH2]C(C)(C)C1CC(C(C)=O)C(=O)O1 + hydrogen atom, [H] | 102.5